Computed bond dissociation enthalpies of CC(=O)c1ccc(C(=O)O)o1 (gas phase, 298.15 K, machine-learned potential, ±0.02 eV)

bond	radicals formed	bond dissociation enthalpy (eV)
C-C	[CH3] (methyl radical) + O=[C]c1ccc(C(=O)O)o1	3.821
C-C	C[C]=O (acetyl radical) + O=C(O)c1cc[c]o1	4.596
C-C	CC(=O)c1cc[c]o1 + O=[C]O	4.850
C-O	CC(=O)c1ccc([C]=O)o1 + [OH] (hydroxyl radical)	4.729
C-H	[CH2]C(=O)c1ccc(C(=O)O)o1 + [H] (hydrogen atom)	4.159
C-H	CC(=O)c1[c]cc(C(=O)O)o1 + [H] (hydrogen atom)	5.265
C-H	CC(=O)c1c[c]c(C(=O)O)o1 + [H] (hydrogen atom)	5.245
O-H	CC(=O)c1ccc(C([O])=O)o1 + [H] (hydrogen atom)	4.815